## Bond lengths and angles of CCO[C@@H](Nc1cnncn1)O/N=C/[C@H]1CN[C@@H]1F, computed (gas phase, atoms numbered as in the SMILES, hydrogens last)

bond: length (Å)
- C1-C2: 1.508
- C2-O3: 1.428
- O3-C4: 1.381
- C4-N5: 1.423
- N5-C6: 1.355
- C6:C7: 1.416
- C7:N8: 1.311
- N8:N9: 1.348
- N9:C10: 1.321
- C10:N11: 1.341
- C4-O12: 1.422
- O12-N13: 1.402
- N13=C14: 1.274
- C14-C15: 1.483
- C15-C16: 1.554
- C16-N17: 1.476
- N17-C18: 1.429
- C18-F19: 1.396
- N11:C6: 1.323
- C18-C15: 1.542

angle: value (degrees)
- C1-C2-O3: 107.5
- C2-O3-C4: 113.9
- O3-C4-N5: 104.6
- O3-C4-O12: 112.1
- N5-C4-O12: 108.1
- C4-N5-C6: 122.6
- N5-C6-C7: 120.7
- N5-C6-N11: 119.5
- C7-C6-N11: 119.8
- C6-C7-N8: 121.9
- C7-N8-N9: 118.8
- N8-N9-C10: 116.9
- N9-C10-N11: 128.2
- C10-N11-C6: 114.3